Conformers (calculated, isolated molecules, atoms numbered as in the SMILES, hydrogens last, from a machine-learned potential, ±0.1 kcal/mol):

OCCc1cc2cncc(OC(F)(F)F)c2cc1F:

conformer: shape | ΔE (kcal/mol)
1: H20-O1-C2-C3 172°; O1-C2-C3-C4 -65°; C2-C3-C4-C5 98°; C9-C10-O11-C12 -83°; C10-O11-C12-F13 65° | 0.00
2: H20-O1-C2-C3 174°; O1-C2-C3-C4 -66°; C2-C3-C4-C5 96°; C9-C10-O11-C12 83°; C10-O11-C12-F13 57° | 0.01
3: H20-O1-C2-C3 65°; O1-C2-C3-C4 -63°; C2-C3-C4-C5 98°; C9-C10-O11-C12 1°; C10-O11-C12-F13 61° | 0.06
4: H20-O1-C2-C3 175°; O1-C2-C3-C4 -66°; C2-C3-C4-C5 97°; C9-C10-O11-C12 1°; C10-O11-C12-F13 -61° | 0.53
5: H20-O1-C2-C3 178°; O1-C2-C3-C4 -180°; C2-C3-C4-C5 -100°; C9-C10-O11-C12 6°; C10-O11-C12-F13 59° | 0.99

CC(=O)N[C@@]1(C#N)NCC[C@@H]1CC1([N+](=O)[O-])CCCCC1:

1: C1-C2-N4-C5 175°; C2-N4-C5-C6 65°; C10-C11-C12-C13 87°; C11-C12-C13-N14 -55°; C12-C13-N14-O15 96°; C12 on C13 equatorial; N14 on C13 axial | 0.00
2: C1-C2-N4-C5 176°; C2-N4-C5-C6 -175°; C10-C11-C12-C13 88°; C11-C12-C13-N14 -54°; C12-C13-N14-O15 103°; C12 on C13 equatorial; N14 on C13 axial; hydrogen bond N8-H···O3 2.22 Å | 2.06
3: C1-C2-N4-C5 -171°; C2-N4-C5-C6 178°; C10-C11-C12-C13 162°; C11-C12-C13-N14 -45°; C12-C13-N14-O15 105°; C12 on C13 equatorial; N14 on C13 axial | 2.35
4: C1-C2-N4-C5 6°; C2-N4-C5-C6 -57°; C10-C11-C12-C13 88°; C11-C12-C13-N14 -51°; C12-C13-N14-O15 101°; C12 on C13 equatorial; N14 on C13 axial | 4.65
5: C1-C2-N4-C5 172°; C2-N4-C5-C6 -173°; C10-C11-C12-C13 168°; C11-C12-C13-N14 -160°; C12-C13-N14-O15 -85°; C12 on C13 equatorial; N14 on C13 axial; hydrogen bond N8-H···O3 2.20 Å | 5.24

CC(=O)N[C@@]1(C#N)NCC[C@H]1CC1([N+](=O)[O-])CCCCC1:

1: C1-C2-N4-C5 -169°; C2-N4-C5-C6 36°; C10-C11-C12-C13 -87°; C11-C12-C13-N14 55°; C12-C13-N14-O15 74°; C12 on C13 equatorial; N14 on C13 axial | 0.00
2: C1-C2-N4-C5 -175°; C2-N4-C5-C6 63°; C10-C11-C12-C13 -67°; C11-C12-C13-N14 78°; C12-C13-N14-O15 49°; C12 on C13 axial; N14 on C13 equatorial | 0.14
3: C1-C2-N4-C5 -176°; C2-N4-C5-C6 63°; C10-C11-C12-C13 -93°; C11-C12-C13-N14 57°; C12-C13-N14-O15 -100°; C12 on C13 equatorial; N14 on C13 axial | 0.41
4: C1-C2-N4-C5 -165°; C2-N4-C5-C6 37°; C10-C11-C12-C13 -121°; C11-C12-C13-N14 60°; C12-C13-N14-O15 77°; C12 on C13 equatorial; N14 on C13 axial | 0.49
5: C1-C2-N4-C5 -179°; C2-N4-C5-C6 61°; C10-C11-C12-C13 -92°; C11-C12-C13-N14 55°; C12-C13-N14-O15 74°; C12 on C13 axial; N14 on C13 equatorial | 1.25